**Enthalpies of homolysis, calculated (gas phase, 298.15 K, machine-learned potential, ±0.02 eV)**

N#CCC#CCBr:

bond,radicals formed,enthalpy of homolysis (eV)
C-C,[C]#N + [CH2]C#CCBr,4.527
C-C,[CH2]C#N + [C]#CCBr,4.967
C-C,[C]#CCC#N + [CH2]Br,5.321
C-Br,[CH2]C#CCC#N + bromine atom ([Br]),2.465
C-H,N#C[CH]C#CCBr + hydrogen atom ([H]),3.633
C-H,N#CCC#C[CH]Br + hydrogen atom ([H]),3.846

N#CCC#CCC(N)=O:

bond,radicals formed,enthalpy of homolysis (eV)
C-C,[C]#N + [CH2]C#CCC(N)=O,4.576
C-C,[CH2]C#N + [C]#CCC(N)=O,4.962
C-C,[C]#CCC#N + [CH2]C(N)=O,5.346
C-C,[CH2]C#CCC#N + N[C]=O,3.340
C-N,N#CCC#CC[C]=O + amino radical ([NH2]),4.403
C-H,N#C[CH]C#CCC(N)=O + hydrogen atom ([H]),3.633
C-H,N#CCC#C[CH]C(N)=O + hydrogen atom ([H]),3.772
N-H,N#CCC#CCC([NH])=O + hydrogen atom ([H]),4.989

N#CCC#CCF:

bond,radicals formed,enthalpy of homolysis (eV)
C-C,[C]#N + [CH2]C#CCF,4.548
C-C,[CH2]C#N + [C]#CCF,4.954
C-C,[C]#CCC#N + [CH2]F,5.368
C-F,[CH2]C#CCC#N + fluorine atom ([F]),4.234
C-H,N#C[CH]C#CCF + hydrogen atom ([H]),3.634
C-H,N#CCC#C[CH]F + hydrogen atom ([H]),3.879

N#CCC#CCO:

bond,radicals formed,enthalpy of homolysis (eV)
C-C,[C]#N + [CH2]C#CCO,4.566
C-C,[CH2]C#N + [C]#CCO,4.943
C-C,[C]#CCC#N + [CH2]O,5.227
C-O,[CH2]C#CCC#N + hydroxyl radical ([OH]),3.510
C-H,N#C[CH]C#CCO + hydrogen atom ([H]),3.631
C-H,N#CCC#C[CH]O + hydrogen atom ([H]),3.640
O-H,N#CCC#CC[O] + hydrogen atom ([H]),4.616

N#CCC#CCc1ccccc1:

bond,radicals formed,enthalpy of homolysis (eV)
C-C,[C]#N + [CH2]C#CCc1ccccc1,4.561
C-C,[CH2]C#N + [C]#CCc1ccccc1,4.940
C-C,[C]#CCC#N + benzyl radical ([CH2]c1ccccc1),4.898
C-C,[CH2]C#CCC#N + phenyl radical ([c]1ccccc1),3.947
C-H,N#C[CH]C#CCc1ccccc1 + hydrogen atom ([H]),3.601
C-H,N#CCC#C[CH]c1ccccc1 + hydrogen atom ([H]),3.423
C-H,N#CCC#CCc1[c]cccc1 + hydrogen atom ([H]),4.892
C-H,N#CCC#CCc1c[c]ccc1 + hydrogen atom ([H]),4.887
C-H,N#CCC#CCc1cc[c]cc1 + hydrogen atom ([H]),4.901

N#Cc1ccc(C#CCc2ccccc2)cc1:

bond,radicals formed,enthalpy of homolysis (eV)
C-C,[C]#N + C(#Cc1cc[c]cc1)Cc1ccccc1,5.808
C-C,N#Cc1cc[c]cc1 + [C]#CCc1ccccc1,6.075
C-C,[C]#Cc1ccc(C#N)cc1 + benzyl radical ([CH2]c1ccccc1),4.829
C-C,[CH2]C#Cc1ccc(C#N)cc1 + phenyl radical ([c]1ccccc1),3.817
C-H,N#Cc1[c]cc(C#CCc2ccccc2)cc1 + hydrogen atom ([H]),4.967
C-H,N#Cc1c[c]c(C#CCc2ccccc2)cc1 + hydrogen atom ([H]),4.971
C-H,N#Cc1ccc(C#C[CH]c2ccccc2)cc1 + hydrogen atom ([H]),3.329
C-H,N#Cc1ccc(C#CCc2[c]cccc2)cc1 + hydrogen atom ([H]),4.900
C-H,N#Cc1ccc(C#CCc2c[c]ccc2)cc1 + hydrogen atom ([H]),4.887
C-H,N#Cc1ccc(C#CCc2cc[c]cc2)cc1 + hydrogen atom ([H]),4.893

N#Cc1ccc(CC#CC(F)F)cc1:

bond,radicals formed,enthalpy of homolysis (eV)
C-C,[C]#N + FC(F)C#CCc1cc[c]cc1,5.792
C-C,N#Cc1cc[c]cc1 + [CH2]C#CC(F)F,3.955
C-C,[CH2]c1ccc(C#N)cc1 + [C]#CC(F)F,4.865
C-C,[C]#CCc1ccc(C#N)cc1 + F[CH]F,5.335
C-F,N#Cc1ccc(CC#C[CH]F)cc1 + fluorine atom ([F]),4.628
C-H,N#Cc1[c]cc(CC#CC(F)F)cc1 + hydrogen atom ([H]),4.973
C-H,N#Cc1c[c]c(CC#CC(F)F)cc1 + hydrogen atom ([H]),4.930
C-H,N#Cc1ccc([CH]C#CC(F)F)cc1 + hydrogen atom ([H]),3.424
C-H,N#Cc1ccc(CC#C[C](F)F)cc1 + hydrogen atom ([H]),4.113

NC#CCCCO:

bond,radicals formed,enthalpy of homolysis (eV)
C-N,amino radical ([NH2]) + [C]#CCCCO,5.173
C-C,[C]#CN + [CH2]CCO,4.756
C-C,[CH2]C#CN + [CH2]CO,3.369
C-C,[CH2]CC#CN + [CH2]O,3.827
C-O,[CH2]CCC#CN + hydroxyl radical ([OH]),4.126
N-H,[NH]C#CCCCO + hydrogen atom ([H]),3.693
C-H,NC#C[CH]CCO + hydrogen atom ([H]),3.787
C-H,NC#CC[CH]CO + hydrogen atom ([H]),4.386
C-H,NC#CCC[CH]O + hydrogen atom ([H]),4.066
O-H,NC#CCCC[O] + hydrogen atom ([H]),4.555